## Calculated bond lengths and angles (gas phase, atoms numbered as in the SMILES, hydrogens last)

### CC(=O)NNC(=O)N[Si](C)(C)C

{"bond": "C1-C2", "length_angstrom": 1.503}
{"bond": "C2=O3", "length_angstrom": 1.211}
{"bond": "C2-N4", "length_angstrom": 1.382}
{"bond": "N4-N5", "length_angstrom": 1.374}
{"bond": "N5-C6", "length_angstrom": 1.393}
{"bond": "C6=O7", "length_angstrom": 1.218}
{"bond": "C6-N8", "length_angstrom": 1.359}
{"bond": "N8-Si9", "length_angstrom": 1.763}
{"bond": "Si9-C10", "length_angstrom": 1.856}
{"bond": "Si9-C11", "length_angstrom": 1.856}
{"bond": "Si9-C12", "length_angstrom": 1.862}
{"bond": "C1-H13", "length_angstrom": 1.084}
{"bond": "C1-H14", "length_angstrom": 1.088}
{"bond": "C1-H15", "length_angstrom": 1.089}
{"bond": "N4-H16", "length_angstrom": 1.010}
{"bond": "N5-H17", "length_angstrom": 1.007}
{"bond": "N8-H18", "length_angstrom": 1.008}
{"bond": "C10-H19", "length_angstrom": 1.091}
{"bond": "C10-H20", "length_angstrom": 1.090}
{"bond": "C10-H21", "length_angstrom": 1.090}
{"bond": "C11-H22", "length_angstrom": 1.090}
{"bond": "C11-H23", "length_angstrom": 1.089}
{"bond": "C11-H24", "length_angstrom": 1.091}
{"bond": "C12-H25", "length_angstrom": 1.091}
{"bond": "C12-H26", "length_angstrom": 1.091}
{"bond": "C12-H27", "length_angstrom": 1.091}

{"angle": "C1-C2-O3", "value_degrees": 124.3}
{"angle": "C1-C2-N4", "value_degrees": 116.2}
{"angle": "O3-C2-N4", "value_degrees": 119.5}
{"angle": "C2-N4-N5", "value_degrees": 122.2}
{"angle": "N4-N5-C6", "value_degrees": 121.3}
{"angle": "N5-C6-O7", "value_degrees": 119.5}
{"angle": "N5-C6-N8", "value_degrees": 116.2}
{"angle": "O7-C6-N8", "value_degrees": 124.2}
{"angle": "C6-N8-Si9", "value_degrees": 122.1}
{"angle": "N8-Si9-C10", "value_degrees": 109.3}
{"angle": "N8-Si9-C11", "value_degrees": 109.8}
{"angle": "N8-Si9-C12", "value_degrees": 103.5}
{"angle": "C10-Si9-C11", "value_degrees": 111.2}
{"angle": "C10-Si9-C12", "value_degrees": 111.4}

### CC(=O)NNC(=O)Nc1ccc(Cl)cc1

{"bond": "C1-C2", "length_angstrom": 1.505}
{"bond": "C2=O3", "length_angstrom": 1.208}
{"bond": "C2-N4", "length_angstrom": 1.389}
{"bond": "N4-N5", "length_angstrom": 1.390}
{"bond": "N5-C6", "length_angstrom": 1.408}
{"bond": "C6=O7", "length_angstrom": 1.210}
{"bond": "C6-N8", "length_angstrom": 1.362}
{"bond": "N8-C9", "length_angstrom": 1.403}
{"bond": "C9:C10", "length_angstrom": 1.395}
{"bond": "C10:C11", "length_angstrom": 1.390}
{"bond": "C11:C12", "length_angstrom": 1.386}
{"bond": "C12-Cl13", "length_angstrom": 1.732}
{"bond": "C12:C14", "length_angstrom": 1.388}
{"bond": "C14:C15", "length_angstrom": 1.386}
{"bond": "C15:C9", "length_angstrom": 1.396}
{"bond": "C1-H16", "length_angstrom": 1.085}
{"bond": "C1-H17", "length_angstrom": 1.089}
{"bond": "C1-H18", "length_angstrom": 1.088}
{"bond": "N4-H19", "length_angstrom": 1.007}
{"bond": "N5-H20", "length_angstrom": 1.012}
{"bond": "N8-H21", "length_angstrom": 1.005}
{"bond": "C10-H22", "length_angstrom": 1.077}
{"bond": "C11-H23", "length_angstrom": 1.080}
{"bond": "C14-H24", "length_angstrom": 1.080}
{"bond": "C15-H25", "length_angstrom": 1.083}

{"angle": "C1-C2-O3", "value_degrees": 124.3}
{"angle": "C1-C2-N4", "value_degrees": 114.4}
{"angle": "O3-C2-N4", "value_degrees": 121.3}
{"angle": "C2-N4-N5", "value_degrees": 118.4}
{"angle": "N4-N5-C6", "value_degrees": 118.7}
{"angle": "N5-C6-O7", "value_degrees": 119.4}
{"angle": "N5-C6-N8", "value_degrees": 114.0}
{"angle": "O7-C6-N8", "value_degrees": 126.5}
{"angle": "C6-N8-C9", "value_degrees": 127.3}
{"angle": "N8-C9-C10", "value_degrees": 123.4}
{"angle": "N8-C9-C15", "value_degrees": 117.0}
{"angle": "C10-C9-C15", "value_degrees": 119.5}
{"angle": "C9-C10-C11", "value_degrees": 119.6}
{"angle": "C10-C11-C12", "value_degrees": 120.3}

### CC(=O)NNC(=O)Nc1ccccc1

{"bond": "C1-C2", "length_angstrom": 1.505}
{"bond": "C2=O3", "length_angstrom": 1.208}
{"bond": "C2-N4", "length_angstrom": 1.387}
{"bond": "N4-N5", "length_angstrom": 1.389}
{"bond": "N5-C6", "length_angstrom": 1.410}
{"bond": "C6=O7", "length_angstrom": 1.210}
{"bond": "C6-N8", "length_angstrom": 1.361}
{"bond": "N8-C9", "length_angstrom": 1.405}
{"bond": "C9:C10", "length_angstrom": 1.395}
{"bond": "C10:C11", "length_angstrom": 1.391}
{"bond": "C11:C12", "length_angstrom": 1.389}
{"bond": "C12:C13", "length_angstrom": 1.391}
{"bond": "C13:C14", "length_angstrom": 1.386}
{"bond": "C14:C9", "length_angstrom": 1.397}
{"bond": "C1-H15", "length_angstrom": 1.087}
{"bond": "C1-H16", "length_angstrom": 1.088}
{"bond": "C1-H17", "length_angstrom": 1.087}
{"bond": "N4-H18", "length_angstrom": 1.007}
{"bond": "N5-H19", "length_angstrom": 1.012}
{"bond": "N8-H20", "length_angstrom": 1.005}
{"bond": "C10-H21", "length_angstrom": 1.076}
{"bond": "C11-H22", "length_angstrom": 1.081}
{"bond": "C12-H23", "length_angstrom": 1.080}
{"bond": "C13-H24", "length_angstrom": 1.081}
{"bond": "C14-H25", "length_angstrom": 1.083}

{"angle": "C1-C2-O3", "value_degrees": 123.9}
{"angle": "C1-C2-N4", "value_degrees": 114.6}
{"angle": "O3-C2-N4", "value_degrees": 121.4}
{"angle": "C2-N4-N5", "value_degrees": 118.8}
{"angle": "N4-N5-C6", "value_degrees": 118.8}
{"angle": "N5-C6-O7", "value_degrees": 119.2}
{"angle": "N5-C6-N8", "value_degrees": 114.0}
{"angle": "O7-C6-N8", "value_degrees": 126.7}
{"angle": "C6-N8-C9", "value_degrees": 127.6}
{"angle": "N8-C9-C10", "value_degrees": 123.4}
{"angle": "N8-C9-C14", "value_degrees": 116.8}
{"angle": "C10-C9-C14", "value_degrees": 119.8}
{"angle": "C9-C10-C11", "value_degrees": 119.1}
{"angle": "C10-C11-C12", "value_degrees": 121.4}

### CC(=O)NNC(=O)Nc1ccncc1

{"bond": "C1-C2", "length_angstrom": 1.505}
{"bond": "C2=O3", "length_angstrom": 1.208}
{"bond": "C2-N4", "length_angstrom": 1.389}
{"bond": "N4-N5", "length_angstrom": 1.389}
{"bond": "N5-C6", "length_angstrom": 1.405}
{"bond": "C6=O7", "length_angstrom": 1.209}
{"bond": "C6-N8", "length_angstrom": 1.366}
{"bond": "N8-C9", "length_angstrom": 1.395}
{"bond": "C9:C10", "length_angstrom": 1.396}
{"bond": "C10:C11", "length_angstrom": 1.384}
{"bond": "C11:N12", "length_angstrom": 1.336}
{"bond": "N12:C13", "length_angstrom": 1.334}
{"bond": "C13:C14", "length_angstrom": 1.390}
{"bond": "C14:C9", "length_angstrom": 1.393}
{"bond": "C1-H15", "length_angstrom": 1.089}
{"bond": "C1-H16", "length_angstrom": 1.088}
{"bond": "C1-H17", "length_angstrom": 1.085}
{"bond": "N4-H18", "length_angstrom": 1.007}
{"bond": "N5-H19", "length_angstrom": 1.012}
{"bond": "N8-H20", "length_angstrom": 1.005}
{"bond": "C10-H21", "length_angstrom": 1.082}
{"bond": "C11-H22", "length_angstrom": 1.082}
{"bond": "C13-H23", "length_angstrom": 1.082}
{"bond": "C14-H24", "length_angstrom": 1.076}

{"angle": "C1-C2-O3", "value_degrees": 124.3}
{"angle": "C1-C2-N4", "value_degrees": 114.5}
{"angle": "O3-C2-N4", "value_degrees": 121.3}
{"angle": "C2-N4-N5", "value_degrees": 118.4}
{"angle": "N4-N5-C6", "value_degrees": 118.8}
{"angle": "N5-C6-O7", "value_degrees": 119.7}
{"angle": "N5-C6-N8", "value_degrees": 113.9}
{"angle": "O7-C6-N8", "value_degrees": 126.3}
{"angle": "C6-N8-C9", "value_degrees": 127.1}
{"angle": "N8-C9-C10", "value_degrees": 117.7}
{"angle": "N8-C9-C14", "value_degrees": 124.3}
{"angle": "C10-C9-C14", "value_degrees": 118.0}
{"angle": "C9-C10-C11", "value_degrees": 119.0}
{"angle": "C10-C11-N12", "value_degrees": 124.0}

### CC(=O)ONC(=O)NC(C)C

{"bond": "C1-C2", "length_angstrom": 1.496}
{"bond": "C2=O3", "length_angstrom": 1.199}
{"bond": "C2-O4", "length_angstrom": 1.364}
{"bond": "O4-N5", "length_angstrom": 1.426}
{"bond": "N5-C6", "length_angstrom": 1.419}
{"bond": "C6=O7", "length_angstrom": 1.213}
{"bond": "C6-N8", "length_angstrom": 1.347}
{"bond": "N8-C9", "length_angstrom": 1.457}
{"bond": "C9-C10", "length_angstrom": 1.521}
{"bond": "C9-C11", "length_angstrom": 1.518}
{"bond": "C1-H12", "length_angstrom": 1.084}
{"bond": "C1-H13", "length_angstrom": 1.086}
{"bond": "C1-H14", "length_angstrom": 1.089}
{"bond": "N5-H15", "length_angstrom": 1.017}
{"bond": "N8-H16", "length_angstrom": 1.004}
{"bond": "C9-H17", "length_angstrom": 1.090}
{"bond": "C10-H18", "length_angstrom": 1.088}
{"bond": "C10-H19", "length_angstrom": 1.090}
{"bond": "C10-H20", "length_angstrom": 1.091}
{"bond": "C11-H21", "length_angstrom": 1.088}
{"bond": "C11-H22", "length_angstrom": 1.092}
{"bond": "C11-H23", "length_angstrom": 1.089}

{"angle": "C1-C2-O3", "value_degrees": 126.8}
{"angle": "C1-C2-O4", "value_degrees": 110.3}
{"angle": "O3-C2-O4", "value_degrees": 122.9}
{"angle": "C2-O4-N5", "value_degrees": 113.2}
{"angle": "O4-N5-C6", "value_degrees": 112.9}
{"angle": "N5-C6-O7", "value_degrees": 118.7}
{"angle": "N5-C6-N8", "value_degrees": 115.8}
{"angle": "O7-C6-N8", "value_degrees": 125.4}
{"angle": "C6-N8-C9", "value_degrees": 121.0}
{"angle": "N8-C9-C10", "value_degrees": 111.0}
{"angle": "N8-C9-C11", "value_degrees": 108.6}
{"angle": "C10-C9-C11", "value_degrees": 112.0}

### CC(=O)ONC(=O)NCl

{"bond": "C1-C2", "length_angstrom": 1.492}
{"bond": "C2=O3", "length_angstrom": 1.196}
{"bond": "C2-O4", "length_angstrom": 1.377}
{"bond": "O4-N5", "length_angstrom": 1.396}
{"bond": "N5-C6", "length_angstrom": 1.394}
{"bond": "C6=O7", "length_angstrom": 1.203}
{"bond": "C6-N8", "length_angstrom": 1.396}
{"bond": "N8-Cl9", "length_angstrom": 1.713}
{"bond": "C1-H10", "length_angstrom": 1.084}
{"bond": "C1-H11", "length_angstrom": 1.089}
{"bond": "C1-H12", "length_angstrom": 1.086}
{"bond": "N5-H13", "length_angstrom": 1.013}
{"bond": "N8-H14", "length_angstrom": 1.010}

{"angle": "C1-C2-O3", "value_degrees": 127.8}
{"angle": "C1-C2-O4", "value_degrees": 109.6}
{"angle": "O3-C2-O4", "value_degrees": 122.6}
{"angle": "C2-O4-N5", "value_degrees": 112.8}
{"angle": "O4-N5-C6", "value_degrees": 111.4}
{"angle": "N5-C6-O7", "value_degrees": 124.8}
{"angle": "N5-C6-N8", "value_degrees": 114.2}
{"angle": "O7-C6-N8", "value_degrees": 120.5}
{"angle": "C6-N8-Cl9", "value_degrees": 119.1}